# Calculated isomers of C12H15N5OS (isolated molecules, 298.15 K, ±0.8 kcal/mol)

| isomer | enthalpy above the lowest of these (kcal/mol) |
| --- | --- |
| CC(=O)N[C@H](N)c1ncncc1CSc1cc[nH]c1 | 0.0 |
| N[C@H]1SCOC[C@@]1(N)/N=C/c1cccc2nc[nH]c12 | 10.2 |
| CC(=O)c1nnc([C@H](CCN)c2cscn2)c(C)n1 | 34.6 |
| O=CC1(CSc2cnc3n[nH]nc3n2)CCCCC1 | 35.3 |